Calculated proton affinities (isolated molecules, 298.15 K, from a machine-learned potential, ±1.9 kJ/mol):

OCCC1SCCS1

ion formed: atom, proton affinity (kJ/mol)
- OCCC1SCC[SH+]1: S, 867
- [OH2+]CCC1SCCS1: O, 855

CC(C)(C)CSCBr

- CC(C)(C)C[SH+]CBr: S, 826

CN=C[N+](=O)[O-]

- C[NH+]=C[N+](=O)[O-]: N, 820

CCCCCCCSC

- CCCCCCC[SH+]C: S, 859

CS(=O)CCCl

- CS(=[OH+])CCCl: O, 882